Proton affinities, computed (gas phase, 298.15 K, ±2 kJ/mol):

**C=CCC(=O)OCB(O)O**

| ion formed | atom | proton affinity (kJ/mol) |
| --- | --- | --- |
| C=CCC(=[OH+])OCB(O)O | O | 856.5 |
| C=CCC(=O)[OH+]CB(O)O | O | 786.6 |
| C=CCC(=O)OCB(O)[OH2+] | O | 743.6 |

**C=CCC(=O)OCC**

| ion formed | atom | proton affinity (kJ/mol) |
| --- | --- | --- |
| C=CCC(=[OH+])OCC | O | 853.9 |
| C=CCC(=O)[OH+]CC | O | 758.4 |

**C=CCC(=O)OCC(=O)O**

| ion formed | atom | proton affinity (kJ/mol) |
| --- | --- | --- |
| C=CCC(=[OH+])OCC(=O)O | O | 839.0 |
| C=CCC(=O)[OH+]CC(=O)O | O | 774.0 |

**C=CCC(=O)OCC(=O)OC**

| ion formed | atom | proton affinity (kJ/mol) |
| --- | --- | --- |
| C=CCC(=[OH+])OCC(=O)OC | O | 854.1 |
| C=CCC(=O)OCC(=[OH+])OC | O | 853.1 |
| C=CCC(=O)[OH+]CC(=O)OC | O | 781.6 |